Computed geometry and vibrations (gas phase, Å, at the energy minimum)

O=C[C@H]1O[C@@H]1c1ccc([N+](=O)[O-])cc1, C9H7NO4

Harmonic vibrations (cm^-1): 34, 49, 58, 97, 134, 167, 240, 252, 299, 348, 402, 418, 465, 517, 534, 540, 635, 676, 702, 765, 808, 853, 864, 872, 889, 906, 986, 1002, 1011, 1034, 1092, 1112, 1122, 1133, 1165, 1194, 1215, 1258, 1305, 1330, 1346, 1386, 1396, 1434, 1477, 1538, 1589, 1654, 1657, 1784, 2945, 3130, 3166, 3187, 3204, 3236, 3236
Zero-point energy: 94.1 kcal/mol
Entropy at 298.15 K (vibrations below 60 cm^-1 counted as 60): 458.3 J/(mol K)
Rotational constants (GHz): 2.288, 0.274, 0.264

21
C9H7NO4
H 1.6277 0.2479 2.1832
C -1.3871 0.7181 -1.6212
C -1.3719 0.2486 -0.3153
O 0.9128 0.5717 4.7105
H -1.2010 -1.0487 2.0351
C 0.5162 -0.3149 3.9981
H 1.7706 -0.1324 -2.5362
O 0.7508 0.8659 -4.4452
H -2.2598 1.1844 -2.0496
C 0.8381 -0.3983 2.5475
C -0.2262 -0.3481 0.2071
H 1.7852 -0.9763 -0.1816
H -0.1269 -1.1315 4.3718
H -2.2576 0.3456 0.2981
O 0.8000 -1.7181 2.0017
C 0.9105 -0.4888 -0.5879
N -0.2536 1.0507 -3.7747
C 0.9085 -0.0301 -1.8967
C -0.2270 -0.8200 1.6136
O -1.2670 1.6061 -4.1713
C -0.2424 0.5682 -2.3871

O=[N+]([O-])[C@H]1O[C@H]1Br, C2H2BrNO3

Harmonic vibrations (cm^-1): 55, 119, 242, 343, 372, 498, 630, 685, 791, 871, 910, 987, 1125, 1128, 1265, 1302, 1395, 1421, 1638, 3191, 3210
Zero-point energy: 31.7 kcal/mol
Entropy at 298.15 K (vibrations below 60 cm^-1 counted as 60): 350.5 J/(mol K)
Rotational constants (GHz): 3.277, 1.245, 1.079

9
C2H2BrNO3
C -0.5936 0.9084 -0.5042
H -1.5823 1.1982 -0.8285
C -0.4164 -0.1948 0.4312
H -1.2264 -0.8020 0.8078
O -0.2946 1.1270 0.8565
N 0.8369 -0.9890 0.3690
O 0.6706 -2.1434 0.0040
Br 0.7211 1.3513 -1.7972
O 1.8847 -0.4557 0.6614

O=[N+]([O-])[C@H]1O[C@H]1CF, C3H4FNO3

Harmonic vibrations (cm^-1): 53, 72, 150, 238, 299, 431, 460, 516, 697, 747, 832, 865, 988, 1018, 1082, 1113, 1143, 1168, 1274, 1294, 1345, 1399, 1404, 1504, 1508, 1631, 3070, 3151, 3164, 3208
Zero-point energy: 51.2 kcal/mol
Entropy at 298.15 K (vibrations below 60 cm^-1 counted as 60): 363.0 J/(mol K)
Rotational constants (GHz): 4.274, 1.295, 1.191

12
C3H4FNO3
H -0.2596 0.2142 -2.1431
C 0.6822 0.5955 -0.1394
C -0.3807 0.2223 -1.0700
F 1.5707 0.8997 1.9921
O -1.4081 -1.7813 -1.4493
H 1.6030 0.9654 -0.5754
O -2.0102 -0.6920 0.3361
N -1.3619 -0.8322 -0.6818
O -0.4634 1.4274 -0.4004
C 0.8203 0.0202 1.2340
H -0.1487 -0.1108 1.7054
H 1.3564 -0.9284 1.1919

O=[N+]([O-])[C@H]1O[C@@H]1CF, C3H4FNO3

Harmonic vibrations (cm^-1): 61, 96, 180, 197, 257, 390, 480, 623, 717, 754, 814, 920, 954, 1007, 1051, 1127, 1135, 1176, 1254, 1291, 1312, 1400, 1429, 1494, 1507, 1630, 3066, 3122, 3156, 3233
Zero-point energy: 51.2 kcal/mol
Entropy at 298.15 K (vibrations below 60 cm^-1 counted as 60): 361.0 J/(mol K)
Rotational constants (GHz): 4.888, 1.229, 1.106

12
C3H4FNO3
H -0.0344 -0.6398 -1.3806
H 0.9196 1.8000 -1.6141
H -0.8495 1.7101 -1.4264
O -1.2454 -1.8744 1.9272
C 0.1085 1.5161 -0.9446
H -0.1468 0.2485 1.6246
O -0.1084 -2.6386 0.2353
O 1.3347 -0.3305 0.2007
N -0.4607 -1.7603 0.9988
C 0.2126 0.0649 -0.5944
F 0.1944 2.2929 0.1900
C 0.0754 -0.3889 0.7836

O=[N+]([O-])[C@H]1O[C@H]1Oc1ccccc1, C8H7NO4

Harmonic vibrations (cm^-1): 43, 45, 57, 98, 150, 255, 273, 353, 415, 422, 490, 511, 580, 608, 627, 688, 702, 755, 768, 825, 839, 869, 883, 914, 982, 995, 1003, 1019, 1046, 1102, 1123, 1151, 1171, 1179, 1195, 1256, 1293, 1326, 1356, 1359, 1400, 1479, 1495, 1534, 1639, 1644, 1653, 3156, 3190, 3197, 3207, 3207, 3213, 3218
Zero-point energy: 91.4 kcal/mol
Entropy at 298.15 K (vibrations below 60 cm^-1 counted as 60): 434.9 J/(mol K)
Rotational constants (GHz): 2.223, 0.424, 0.387

20
C8H7NO4
C 2.1489 1.1637 -2.1880
N -1.5709 -1.7012 2.7283
C 1.3297 1.9134 -1.3557
H -3.2527 -0.5137 2.2299
C 2.0784 -0.2269 -2.1538
H 2.7151 -0.8180 -2.7962
H 1.3862 2.9923 -1.3654
O -0.4870 -0.7999 0.3461
H -0.1698 1.8747 0.1874
H 2.8412 1.6560 -2.8549
H 1.1101 -1.9408 -1.2638
C 1.1876 -0.8644 -1.3032
O -1.4569 0.6338 1.9957
H -2.1567 0.3782 0.0077
C 0.3710 -0.0978 -0.4821
O -0.4940 -1.5573 3.2618
C 0.4367 1.2886 -0.4874
C -1.5777 -0.1138 0.7807
C -2.1933 -0.5467 2.0227
O -2.2459 -2.7203 2.6902

O=[N+]([O-])[C@H]1O[C@@H]1Oc1ccccc1, C8H7NO4

Harmonic vibrations (cm^-1): 41, 46, 66, 99, 176, 231, 269, 326, 375, 419, 495, 511, 576, 603, 628, 703, 722, 757, 771, 816, 839, 847, 914, 957, 983, 998, 1004, 1018, 1046, 1103, 1111, 1151, 1173, 1186, 1196, 1245, 1268, 1324, 1332, 1360, 1400, 1479, 1495, 1534, 1631, 1643, 1653, 3163, 3190, 3197, 3207, 3212, 3217, 3221
Zero-point energy: 91.4 kcal/mol
Entropy at 298.15 K (vibrations below 60 cm^-1 counted as 60): 435.1 J/(mol K)
Rotational constants (GHz): 2.841, 0.352, 0.328

20
C8H7NO4
H -1.5033 0.1603 -0.7677
H 1.4508 3.1128 0.6047
C 0.3848 -1.6979 1.3664
C -1.1814 -0.6859 -0.1781
O -0.2573 2.3521 -0.4408
H 0.7854 0.8277 -1.4654
C -0.0128 -0.6326 0.5692
H -0.0953 -3.6733 2.0258
N 1.6739 3.3955 -1.4940
C -0.4001 -2.8411 1.4076
O 0.8082 0.4831 0.5902
C 1.0907 2.6915 -0.3214
H 1.2983 -1.6163 1.9369
O 1.2013 3.1588 -2.5892
H -2.8641 -1.8929 -0.7117
C -1.5692 -2.9212 0.6550
O 2.6123 4.1366 -1.2487
C -1.9532 -1.8450 -0.1326
C 0.7072 1.3018 -0.4936
H -2.1761 -3.8139 0.6876